# Computed electron affinities of radicals (gas phase, 298.15 K, machine-learned potential, ±0.5 kcal/mol)

radical: anion | electron affinity (kcal/mol)
COC(=O)[N]C(=O)O: COC(=O)[N-]C(=O)O | 95.1
COC(=O)NC([O])=O: COC(=O)NC(=O)[O-] | 89.7
CN1CCC[C]1C(=O)Oc1cnn[nH]1: CN1CCC[C-]1C(=O)Oc1cnn[nH]1 | 40.9
CN1CCCC1C(=O)OC1=CN=N[N]1: CN1CCCC1C(=O)Oc1cnn[n-]1 | 79.2